## Calculated enthalpies of homolysis (gas phase, 298.15 K, ±0.02 eV)

### C=Cc1ccno1

bond	radicals formed	enthalpy of homolysis (eV)
C-H	C=[C]c1ccno1 + hydrogen atom ([H])	4.589
C-H	[CH]=Cc1ccno1 + hydrogen atom ([H])	4.888
C-H	C=Cc1c[c]no1 + hydrogen atom ([H])	5.072
C-H	C=Cc1[c]cno1 + hydrogen atom ([H])	5.264
C-C	vinyl radical ([CH]=C) + [c]1ccno1	5.398

### CN(C)c1ccsc1

bond	radicals formed	enthalpy of homolysis (eV)
C-N	methyl radical ([CH3]) + C[N]c1ccsc1	2.974
C-H	[CH2]N(C)c1ccsc1 + hydrogen atom ([H])	3.953
C-N	C[N]C + [c]1ccsc1	4.193
C-H	CN(C)c1[c]csc1 + hydrogen atom ([H])	4.963
C-H	CN(C)c1c[c]sc1 + hydrogen atom ([H])	5.089
C-H	CN(C)c1[c]scc1 + hydrogen atom ([H])	5.111

### c1cc2snnc2cn1

bond	radicals formed	enthalpy of homolysis (eV)
C-H	[c]1nccc2snnc12 + hydrogen atom ([H])	4.671
C-H	[c]1cc2snnc2cn1 + hydrogen atom ([H])	4.717
C-H	[c]1cncc2nnsc12 + hydrogen atom ([H])	4.943